Calculated geometry (gas phase, Å, at the energy minimum):

CC(C)(C)c1ccc(-c2ccc(F)cc2)cc1, C16H17F:

34
C16H17F
C -2.57 -0.34 -0.97
H -4.97 -2.72 -1.42
C -3.28 0.75 -1.49
H 3.78 0.64 3.01
H 3.50 1.58 -0.60
H 3.42 -1.74 1.14
H 0.70 2.02 1.30
C -1.20 -0.17 -0.46
H -2.67 -2.44 -0.54
H -1.57 1.73 0.47
C 1.07 -0.98 -0.20
H -0.47 -2.02 -1.26
H -2.82 1.72 -1.53
H 2.16 1.32 2.90
C 3.45 1.64 0.49
H -5.13 1.43 -2.39
C -4.48 -1.76 -1.44
H 4.45 1.80 0.87
H 2.85 2.52 0.74
H 3.89 -0.92 -0.35
C 1.45 0.15 0.52
C 2.78 0.48 2.60
C -3.19 -1.59 -0.96
H 2.37 -0.42 3.04
H 4.77 -0.61 1.15
C 2.85 0.36 1.07
C -4.58 0.60 -1.98
F -6.40 -0.81 -2.41
C 3.78 -0.80 0.73
H 1.80 -1.76 -0.40
C -0.83 0.97 0.26
C 0.46 1.13 0.74
C -5.15 -0.66 -1.94
C -0.22 -1.14 -0.68

Rotational constants (GHz): 1.782, 0.173, 0.166

CC(C)(C)c1ccc(-c2ccccc2)cc1, C16H18:

34
C16H18
H 0.78 2.97 -1.98
H 0.33 -2.42 3.04
C 2.27 1.79 -4.78
H -1.26 0.93 3.69
C -0.60 -0.47 1.33
C -1.24 -0.98 2.62
C 1.65 -0.01 -3.31
H -1.01 -3.08 2.11
H 1.62 -1.07 -3.09
H 2.62 -0.29 -5.20
C -2.77 -0.99 2.45
C 0.18 0.68 1.28
C 1.76 2.70 -3.86
H -0.43 -1.29 -1.96
C -0.90 -0.09 3.82
H 1.35 2.01 0.08
H -1.37 -0.50 4.71
C 0.54 0.42 -1.11
H 1.79 3.76 -4.08
C 0.74 1.12 0.08
C -0.79 -1.17 0.14
H -1.40 -2.07 0.13
H 0.37 1.26 2.17
C -0.24 -0.74 -1.06
C 2.21 0.43 -4.50
C 1.13 0.89 -2.38
C 1.19 2.26 -2.67
H 2.71 2.14 -5.70
H -3.24 -1.35 3.36
H -1.21 -2.77 3.83
H -3.07 -1.64 1.63
C -0.75 -2.40 2.92
H -3.14 0.01 2.25
H 0.18 -0.06 4.00

Rotational constants (GHz): 1.784, 0.225, 0.212

CC(C)(C)c1ccc(-c2ccncc2)cc1, C15H17N:

33
C15H17N
C 0.20 1.33 -0.52
H 0.65 0.26 4.69
C 0.22 -0.22 -3.87
H 0.38 2.34 -0.85
H -0.56 -1.75 -1.68
H -1.27 3.07 -5.03
C -0.20 -1.25 0.37
H 1.56 0.97 3.37
H 2.25 -1.36 2.63
H -0.37 -2.27 0.69
H -1.14 2.59 -2.61
C -0.30 -0.96 -0.98
H 1.36 -1.98 4.03
H -1.08 -1.43 4.32
C 0.31 1.03 0.84
H 0.56 1.83 1.52
C -0.84 2.13 -4.68
H -0.15 1.37 3.58
N -0.43 1.29 -5.63
H -1.92 -0.41 3.15
C -0.22 0.66 -2.89
C -0.10 0.34 -1.45
H -1.44 -2.05 2.71
C 0.11 -0.27 1.31
C 1.28 -1.71 2.97
C -1.14 -1.17 3.27
C -0.76 1.87 -3.32
H 1.04 -2.62 2.41
H 0.43 -0.54 -5.98
C 0.59 0.57 3.65
C 0.21 -0.63 2.79
H 0.67 -1.17 -3.61
C 0.09 0.13 -5.21

Rotational constants (GHz): 1.817, 0.223, 0.211

CC(C)(C)c1ccc(C(N)=O)cc1, C11H15NO:

28
C11H15NO
C -2.88 -0.09 0.64
C -2.15 -0.34 -1.72
H -3.88 0.15 0.28
C -1.85 0.38 -0.40
H -1.34 2.27 -1.35
H -1.49 -0.00 -2.51
O 3.93 -0.95 2.36
C -2.02 1.89 -0.59
C -0.11 -0.53 1.25
C 0.64 0.42 -0.82
C 3.65 -0.77 1.19
H -0.89 -0.81 1.94
C 1.95 0.15 -0.47
H -1.81 2.42 0.34
H 0.44 0.90 -1.76
C 1.21 -0.79 1.61
H 4.31 -0.97 -0.75
N 4.59 -0.81 0.20
H -2.03 -1.42 -1.61
H 2.75 0.46 -1.14
C -0.42 0.07 0.03
H 5.49 -1.15 0.48
H -3.04 2.12 -0.89
C 2.25 -0.46 0.75
H 1.45 -1.24 2.56
H -2.74 0.41 1.60
H -3.18 -0.14 -2.03
H -2.82 -1.17 0.80

Rotational constants (GHz): 2.110, 0.393, 0.359

CC(C)(C)c1ccc(CC#N)cc1, C12H15N:

28
C12H15N
C 0.96 -2.06 1.71
H 3.39 -1.64 0.52
H -1.99 -1.06 -2.19
H 0.17 -1.81 2.42
H -3.00 1.07 -3.10
H 2.85 -0.33 2.52
H 2.19 -1.93 -0.74
C -1.88 0.88 -1.27
C -3.07 1.40 -2.06
C 2.03 0.16 1.99
H 2.91 -0.33 -0.57
C 2.55 -1.20 -0.02
H 1.79 -2.50 2.27
H 0.36 1.76 1.09
C 1.44 -0.81 0.97
H -0.12 -1.99 -0.92
C -1.20 1.65 -0.34
C 0.28 -0.20 0.20
H 2.42 1.06 1.51
C -0.14 1.12 0.38
C -3.18 2.86 -2.05
H -3.99 0.99 -1.65
H 0.58 -2.81 1.03
C -0.41 -0.97 -0.74
C -1.47 -0.44 -1.47
N -3.27 4.01 -2.03
H 1.29 0.46 2.73
H -1.49 2.68 -0.18

Rotational constants (GHz): 2.080, 0.382, 0.349